Conformers, calculated (isolated molecules, atoms numbered as in the SMILES, hydrogens last, ±0.1 kcal/mol):

C=C/C=C(\C(=O)CO)c1ccc(F)cc1

conformer: shape | ΔE (kcal/mol)
- 1: C1-C2-C3-C4 -180°; C3-C4-C5-O6 33°; C4-C5-C7-O8 175°; C5-C7-O8-H22 1°; C3-C4-C9-C10 47°; hydrogen bond O8-H···O6 1.99 Å | 0.00
- 2: C1-C2-C3-C4 180°; C3-C4-C5-O6 4°; C4-C5-C7-O8 179°; C5-C7-O8-H22 0°; C3-C4-C9-C10 86°; hydrogen bond O8-H···O6 1.98 Å | 0.61
- 3: C1-C2-C3-C4 -179°; C3-C4-C5-O6 -104°; C4-C5-C7-O8 -179°; C5-C7-O8-H22 -4°; C3-C4-C9-C10 147°; hydrogen bond O8-H···O6 2.04 Å | 0.88
- 4: C1-C2-C3-C4 -178°; C3-C4-C5-O6 -110°; C4-C5-C7-O8 -179°; C5-C7-O8-H22 -4°; C3-C4-C9-C10 21°; hydrogen bond O8-H···O6 2.03 Å | 1.78
- 5: C1-C2-C3-C4 37°; C3-C4-C5-O6 -112°; C4-C5-C7-O8 -177°; C5-C7-O8-H22 -8°; C3-C4-C9-C10 142°; hydrogen bond O8-H···O6 2.04 Å | 3.02

C=C/C=C(/C(=O)CO)c1ccc(N)cc1

- 1: C1-C2-C3-C4 178°; C3-C4-C5-O6 -8°; C4-C5-C7-O8 -178°; C5-C7-O8-H22 0°; C3-C4-C9-C10 -67°; hydrogen bond O8-H···O6 1.99 Å | 0.00
- 2: C1-C2-C3-C4 -180°; C3-C4-C5-O6 0°; C4-C5-C7-O8 180°; C5-C7-O8-H22 0°; C3-C4-C9-C10 90°; hydrogen bond O8-H···O6 1.99 Å | 0.01
- 3: C1-C2-C3-C4 176°; C3-C4-C5-O6 179°; C4-C5-C7-O8 180°; C5-C7-O8-H22 0°; C3-C4-C9-C10 128°; hydrogen bond O8-H···O6 1.96 Å | 0.41
- 4: C1-C2-C3-C4 180°; C3-C4-C5-O6 -180°; C4-C5-C7-O8 180°; C5-C7-O8-H22 0°; C3-C4-C9-C10 -89°; hydrogen bond O8-H···O6 1.96 Å | 1.42